## Calculated conformers (isolated molecules, atoms numbered as in the SMILES, hydrogens last, machine-learned potential, ±0.004 eV)

### COCC/C(O)=C\Cc1ccccc1

conformer	shape	energy above the lowest (eV)
1	C1-O2-C3-C4 176°; O2-C3-C4-C5 -69°; C3-C4-C5-O6 54°; C4-C5-O6-H22 -14°; C5-C7-C8-C9 107°; hydrogen bond O6-H···O2 1.88 Å	0.000
2	C1-O2-C3-C4 175°; O2-C3-C4-C5 -67°; C3-C4-C5-O6 58°; C4-C5-O6-H22 -18°; C5-C7-C8-C9 108°; hydrogen bond O6-H···O2 1.88 Å	0.002
3	C1-O2-C3-C4 174°; O2-C3-C4-C5 -66°; C3-C4-C5-O6 64°; C4-C5-O6-H22 -23°; C5-C7-C8-C9 103°; hydrogen bond O6-H···O2 1.91 Å	0.017
4	C1-O2-C3-C4 -177°; O2-C3-C4-C5 67°; C3-C4-C5-O6 -54°; C4-C5-O6-H22 14°; C5-C7-C8-C9 72°; hydrogen bond O6-H···O2 1.88 Å	0.020
5	C1-O2-C3-C4 -179°; O2-C3-C4-C5 69°; C3-C4-C5-O6 69°; C4-C5-O6-H22 -176°; C5-C7-C8-C9 121°	0.027

### C[C@@H](O)OCN(C)c1ncn(C(F)(F)F)n1

conformer	shape	energy above the lowest (eV)
1	C1-C2-O3-H21 -159°; C1-C2-O4-C5 -176°; C2-O4-C5-N6 -67°; O4-C5-N6-C7 -81°; C5-N6-C8-N9 -13°; hydrogen bond O3-H···N9 2.01 Å	0.000
2	C1-C2-O3-H21 -168°; C1-C2-O4-C5 167°; C2-O4-C5-N6 104°; O4-C5-N6-C7 65°; C5-N6-C8-N9 -13°; hydrogen bond O3-H···N9 1.98 Å	0.079
3	C1-C2-O3-H21 63°; C1-C2-O4-C5 173°; C2-O4-C5-N6 176°; O4-C5-N6-C7 68°; C5-N6-C8-N9 -24°	0.138
4	C1-C2-O3-H21 177°; C1-C2-O4-C5 158°; C2-O4-C5-N6 69°; O4-C5-N6-C7 69°; C5-N6-C8-N9 34°	0.141
5	C1-C2-O3-H21 177°; C1-C2-O4-C5 159°; C2-O4-C5-N6 70°; O4-C5-N6-C7 65°; C5-N6-C8-N9 -167°	0.166